**Isomers, computed (gas phase, 298.15 K, ±0.013 eV)**

C11H16N2OS:

isomer,enthalpy above the lowest of these (eV)
CC(=O)N[C@@H]1SC[C@@]2(C#N)CCCC[C@H]12,0.000
CC(=O)N[C@@H]1SC[C@@]2(C#N)CCCC[C@@H]12,0.043
CC(=O)N[C@@H]1SC[C@]2(C#N)CCCC[C@@H]12,0.103
CC(=O)N[C@@H]1SC[C@]2(C#N)CCCC[C@H]12,0.184

C17H32N4OSi:

isomer,enthalpy above the lowest of these (eV)
C[Si](C)(C)[C@@]12CCCC[C@@H]1C[C@H](N)[C@@H](C[C@@H](O)c1ncn[nH]1)C2,0.000
C[Si](C)(C)[C@@]12CCCC[C@@H]1C[C@@H](N)[C@@H](C[C@@H](O)c1ncn[nH]1)C2,0.059
C[Si](C)(C)[C@@]12CCCC[C@@H]1C[C@H](N)[C@@H](C[C@H](O)c1ncn[nH]1)C2,0.080
C[Si](C)(C)[C@@]12CCCC[C@@H]1C[C@H](N)[C@H](C[C@@H](O)c1ncn[nH]1)C2,0.300